Computed geometry and vibrations of CC(=O)c1cnnc2nnncc12, C7H5N5O (gas phase, Å, at the energy minimum)

Vibrational wavenumbers, cm⁻¹: 25, 83, 158, 177, 182, 194, 320, 354, 370, 441, 473, 487, 545, 574, 616, 632, 702, 704, 819, 845, 878, 893, 942, 975, 978, 1047, 1049, 1086, 1167, 1209, 1285, 1295, 1325, 1340, 1369, 1399, 1478, 1488, 1498, 1536, 1603, 1624, 1754, 3050, 3122, 3173, 3220, 3236
Zero-point energy: 76.8 kcal/mol
Entropy at 298.15 K (vibrations below 60 cm^-1 counted as 60): 417.2 J/(mol K)
Rotational constants (GHz): 1.439, 0.729, 0.486

18
CC(=O)c1cnnc2nnncc12
N -2.122 -1.063 -2.968
H 1.057 -0.189 3.555
H 1.880 1.586 0.463
H 2.225 -0.056 2.218
N -2.354 -1.629 -1.733
C -0.615 -0.284 -0.805
C 1.243 0.248 2.580
C 1.170 1.142 -0.219
C 0.246 0.215 0.202
H 1.242 1.335 2.664
N 1.290 1.601 -1.497
O -0.765 -0.891 2.020
C -0.435 0.221 -2.089
H -1.872 -1.734 0.240
C 0.161 -0.207 1.640
N -1.207 -0.186 -3.146
C -1.644 -1.261 -0.702
N 0.502 1.154 -2.424